Computed positions (Å), displacements from the relaxed shape (Å), forces (eV/Å, ±0.009) and work on the way back, half of force times distance (eV), a distorted molecule. Atoms in the order of the SMILES, hydrogens last

## NCNC(=O)N[N+](=O)[O-]

atom x y z dx dy dz Fx Fy Fz work
N1 -0.331 -0.300 2.569 -0.003 -0.012 -0.003 0.882 1.111 -0.319 0.008
C2 -0.558 0.754 1.558 -0.008 0.018 -0.031 -0.417 -1.154 1.198 0.027
N3 -0.428 0.274 0.192 0.005 -0.044 0.002 -1.376 0.832 0.496 0.021
C4 0.753 0.017 -0.296 -0.020 0.012 -0.003 2.125 -0.782 -0.249 0.026
O5 1.797 0.057 0.349 -0.023 0.006 0.029 -0.494 0.080 -0.722 0.005
N6 0.844 -0.461 -1.650 -0.011 0.002 -0.014 2.122 -0.083 -0.169 0.011
N7 -0.079 -0.364 -2.681 -0.001 -0.009 -0.041 1.655 0.135 2.802 0.059
O8 -1.201 -0.175 -2.338 0.040 -0.028 -0.005 -2.687 0.363 -0.084 0.059
O9 0.379 -0.502 -3.755 0.028 0.013 0.009 0.505 -0.322 -2.806 0.008
H10 -0.954 -1.069 2.445 0.008 -0.005 0.000 -0.293 -0.456 -0.156 0.000
H11 0.644 -0.629 2.506 0.025 0.005 0.001 -0.847 0.211 -0.047 0.010
H12 0.172 1.520 1.760 0.003 -0.013 -0.001 0.190 0.267 -0.166 0.001
H13 -1.574 1.171 1.705 -0.022 0.030 0.003 0.618 -0.316 -0.294 0.012
H14 -1.218 0.200 -0.407 0.015 -0.011 0.002 -0.452 -0.034 -0.318 0.004
H15 1.818 -0.524 -2.044 0.027 0.006 -0.038 -1.532 0.147 0.832 0.036

Sum of the work: 0.285 eV. Energy above the relaxed shape: 0.285 eV